# Reaction enthalpies from bond strengths (computed, isolated molecules, 298.15 K, bond dissociation enthalpies in kcal/mol, machine-learned potential, ±0.6 kcal/mol)

NCc1cccc2ccc(C(F)(F)F)cc12 + OO -> Oc1cccc2ccc(C(F)(F)F)cc12 + NCO; broken C-C in NCc1cccc2ccc(C(F)(F)F)cc12 95.8, O-O in OO 50.1; formed C-O in Oc1cccc2ccc(C(F)(F)F)cc12 112.3, C-O in NCO 92.4; ΔH 145.9 - 204.7 = -58.8 kcal/mol

NCc1cccc2ccc(F)cc12 + OO -> Oc1cccc2ccc(F)cc12 + NCO; broken C-C in NCc1cccc2ccc(F)cc12 95.6, O-O in OO 50.1; formed C-O in Oc1cccc2ccc(F)cc12 112.1, C-O in NCO 92.4; ΔH 145.7 - 204.5 = -58.8 kcal/mol